Isomers of C9H13N (computed, gas phase, 298.15 K, machine-learned potential, ±1.9 kJ/mol):

| isomer | ΔH relative to the lowest isomer listed (kJ/mol) |
| --- | --- |
| CC#C/C=C\[C@H]1C[C@@H]1CN | 0.0 |
| C#CC[C@H]1C[C@@H]1/C=C/CN | 36.6 |